Effects of one substituent (computed, isolated molecules, 298.15 K, ±0.02 eV):

**Deprotonation enthalpy**

substituent: molecule | product | deprotonation enthalpy (eV)
formyl: CC(C)c1cccc(S(=O)(=O)NCC=O)c1 | CC(C)c1cccc(S(=O)(=O)N[CH-]C=O)c1 | 14.666
methoxycarbonyl: COC(=O)CNS(=O)(=O)c1cccc(C(C)C)c1 | COC(=O)[CH-]NS(=O)(=O)c1cccc(C(C)C)c1 | 15.221
cyano: CC(C)c1cccc(S(=O)(=O)NCC#N)c1 | CC(C)c1cccc(S(=O)(=O)N[CH-]C#N)c1 | 15.244
methylsulfonyl: CC(C)c1cccc(S(=O)(=O)NCS(C)(=O)=O)c1 | CC(C)c1cccc(S(=O)(=O)N[CH-]S(C)(=O)=O)c1 | 15.149
acetyl: CC(=O)CNS(=O)(=O)c1cccc(C(C)C)c1 | CC(=O)[CH-]NS(=O)(=O)c1cccc(C(C)C)c1 | 14.811
nitro: CC(C)c1cccc(S(=O)(=O)NC[N+](=O)[O-])c1 | CC(C)c1cccc(S(=O)(=O)N[CH-][N+](=O)[O-])c1 | 14.614
carbamoyl: CC(C)c1cccc(S(=O)(=O)NCC(N)=O)c1 | CC(C)c1cccc(S(=O)(=O)N[CH-]C(N)=O)c1 | 15.352
carboxy: CC(C)c1cccc(S(=O)(=O)NCC(=O)O)c1 | CC(C)c1cccc(S(=O)(=O)N[CH-]C(=O)O)c1 | 15.087

**Proton affinity**

substituent: molecule | product | proton affinity (eV)
ethynyl: C#Cc1cc(NC(C)=O)on1 | C#Cc1cc(NC(C)=O)o[nH+]1 | 9.165
methylthio: CSc1cc(NC(C)=O)on1 | CSc1cc(NC(C)=O)o[nH+]1 | 9.348
ethyl: CCc1cc(NC(C)=O)on1 | CCc1cc(NC(C)=O)o[nH+]1 | 9.397
benzyl: CC(=O)Nc1cc(Cc2ccccc2)no1 | CC(=O)Nc1cc(Cc2ccccc2)[nH+]o1 | 9.544
carboxy: CC(=O)Nc1cc(C(=O)O)no1 | CC(=O)Nc1cc(C(=O)O)[nH+]o1 | 9.030
acetyl: CC(=O)Nc1cc(C(C)=O)no1 | CC(=O)Nc1cc(C(C)=O)[nH+]o1 | 9.081
fluoro: CC(=O)Nc1cc(F)no1 | CC(=O)Nc1cc(F)[nH+]o1 | 8.836
methylsulfonyl: CC(=O)Nc1cc(S(C)(=O)=O)no1 | CC(=O)Nc1cc(S(C)(=O)=O)[nH+]o1 | 8.880
H: CC(=O)Nc1ccno1 | CC(=O)Nc1cc[nH+]o1 | 9.126
vinyl: C=Cc1cc(NC(C)=O)on1 | C=Cc1cc(NC(C)=O)o[nH+]1 | 9.323
carbamoyl: CC(=O)Nc1cc(C(N)=O)no1 | CC(=O)Nc1cc(C(N)=O)[nH+]o1 | 9.074
amino: CC(=O)Nc1cc(N)no1 | CC(=O)Nc1cc(N)[nH+]o1 | 9.547